A relaxed molecule, calculated positions (Å). Atoms in the order of the SMILES, hydrogens last

atom x y z
C1 2.05 1.71 1.31
C2 1.72 0.62 0.92
C3 1.30 -0.68 0.43
C4 0.08 -0.58 -0.48
N5 -0.08 -1.93 -1.12
O6 -1.13 -2.46 -0.89
O7 -1.03 -0.20 0.29
C8 -1.93 0.60 -0.33
F9 -2.33 0.10 -1.50
F10 -1.43 1.81 -0.58
F11 -2.97 0.72 0.46
H12 2.34 2.67 1.67
H13 2.10 -1.16 -0.13
H14 1.04 -1.33 1.27
H15 0.27 0.11 -1.30

SMILES: C#CC[C@@H](N=O)OC(F)(F)F